# Conformers, computed (isolated molecules, atoms numbered as in the SMILES, hydrogens last, from a machine-learned potential, ±0.004 eV)

## CC(=O)N1C[C@H](Cl)CC1=O

conformer: shape; relative energy (eV)
1: C1-C2-N4-C5 178°; 0.000
2: C1-C2-N4-C5 -180°; 0.025

## CC(=O)N1C[C@H](F)CC1=O

1: C1-C2-N4-C5 177°; 0.000
2: C1-C2-N4-C5 -180°; 0.063

## CC(=O)N1C[C@H](N(C)C)CC1=O

conformer: shape | relative energy (eV)
1: C1-C2-N4-C5 -179°; C5-C6-N7-C8 60° | 0.000
2: C1-C2-N4-C5 179°; C5-C6-N7-C8 -54° | 0.044
3: C1-C2-N4-C5 178°; C5-C6-N7-C8 171° | 0.059
4: C1-C2-N4-C5 177°; C5-C6-N7-C8 55° | 0.094
5: C1-C2-N4-C5 -179°; C5-C6-N7-C8 -71° | 0.097

## CC(=O)N1C[C@H](O)CC1=O

1: C1-C2-N4-C5 178°; C5-C6-O7-H17 61° | 0.000
2: C1-C2-N4-C5 179°; C5-C6-O7-H17 -55° | 0.036
3: C1-C2-N4-C5 179°; C5-C6-O7-H17 73° | 0.042
4: C1-C2-N4-C5 -180°; C5-C6-O7-H17 169° | 0.046
5: C1-C2-N4-C5 -180°; C5-C6-O7-H17 -61° | 0.069

## CC(=O)N1C[C@H](c2ccccc2)CC1=O

1: C1-C2-N4-C5 -178°; C5-C6-C7-C8 -60° | 0.000
2: C1-C2-N4-C5 177°; C5-C6-C7-C8 -92° | 0.015
3: C1-C2-N4-C5 -180°; C5-C6-C7-C8 -31° | 0.023
4: C1-C2-N4-C5 -179°; C5-C6-C7-C8 30° | 0.028
5: C1-C2-N4-C5 1°; C5-C6-C7-C8 118° | 0.342

## CC(=O)N[C@H]1CC(=O)N(C(C)(C)C)C1

1: C1-C2-N4-C5 178°; C2-N4-C5-C6 175°; C7-N9-C10-C11 60° | 0.000
2: C1-C2-N4-C5 -179°; C2-N4-C5-C6 173°; C7-N9-C10-C11 -60° | 0.036
3: C1-C2-N4-C5 -173°; C2-N4-C5-C6 84°; C7-N9-C10-C11 -180° | 0.045
4: C1-C2-N4-C5 176°; C2-N4-C5-C6 -57°; C7-N9-C10-C11 -61° | 0.081
5: C1-C2-N4-C5 -174°; C2-N4-C5-C6 85°; C7-N9-C10-C11 -60° | 0.085